Conformers of c1ccc(O[C@H]2CC[C@H]([C@@H]3CO3)CC2)cc1 (computed, gas phase, atoms numbered as in the SMILES, hydrogens last, machine-learned potential, ±0.1 kcal/mol):

| conformer | shape | relative energy (kcal/mol) |
| --- | --- | --- |
| 1 | C3-C4-O5-C6 -177°; C4-O5-C6-C7 76°; C8-C9-C10-C11 142°; O5 on C6 equatorial; C10 on C9 equatorial | 0.00 |
| 2 | C3-C4-O5-C6 175°; C4-O5-C6-C7 164°; C8-C9-C10-C11 144°; O5 on C6 equatorial; C10 on C9 equatorial | 0.03 |
| 3 | C3-C4-O5-C6 -2°; C4-O5-C6-C7 161°; C8-C9-C10-C11 142°; O5 on C6 equatorial; C10 on C9 equatorial | 0.03 |
| 4 | C3-C4-O5-C6 -2°; C4-O5-C6-C7 161°; C8-C9-C10-C11 18°; O5 on C6 equatorial; C10 on C9 equatorial | 0.64 |